Relaxed molecules: calculated positions (Å); atoms in no particular order

atom x y z
C1 0.808 2.000 -2.269
N2 0.329 2.363 -1.039
C3 -1.424 -1.154 1.907
H4 0.395 3.237 -0.542
H5 -2.269 -1.723 2.263
H6 -2.487 -0.263 0.279
O7 1.557 2.517 -3.046
C8 -0.077 -2.077 3.730
N9 0.018 -2.760 4.661
C10 0.772 0.313 1.010
C11 0.756 -0.564 -2.154
C12 -0.446 0.401 0.337
O13 0.038 -1.623 -2.568
C14 -0.201 -1.236 2.576
H15 1.838 -0.573 2.650
H16 -0.775 0.652 -3.049
H17 -1.647 1.544 -1.004
C18 -0.033 0.707 -2.259
C19 -1.539 -0.334 0.794
O20 1.873 -0.647 -1.721
C21 -0.603 1.248 -0.892
H22 1.624 0.871 0.649
C23 0.896 -0.500 2.127
H24 0.594 -2.402 -2.436

SMILES: N#Cc1ccc([C@H]2NC(=O)[C@H]2C(=O)O)cc1

atom x y z
H1 0.568 -0.253 -3.557
H2 -1.735 0.695 -1.943
C3 -0.977 0.183 -1.354
O4 0.133 -1.693 2.698
C5 -0.768 0.295 2.231
C6 0.251 -0.910 3.805
C7 -1.448 -0.760 -0.532
H8 -2.518 -0.932 -0.526
C9 0.408 0.722 -1.621
C10 0.456 2.159 -1.087
C11 0.604 0.754 -3.140
H12 0.229 -1.975 0.055
H13 2.497 0.398 -1.258
H14 0.357 2.170 -0.001
H15 -0.348 2.760 -1.512
H16 -0.319 1.130 4.279
C17 -0.732 -1.642 0.448
C18 -0.495 -0.941 1.744
H19 1.406 2.626 -1.351
H20 -1.188 -3.307 1.347
H21 -0.171 1.350 -3.623
H22 -1.260 1.086 1.694
C23 -0.279 0.315 3.579
H24 1.573 1.192 -3.385
C25 1.549 -0.075 -0.998
H26 1.574 -1.097 -1.378
O27 -1.571 -2.782 0.640
H28 0.726 -1.364 4.655
H29 1.480 -0.102 0.089

SMILES: CC(C)(C)/C=C\[C@H](O)c1ccco1

atom x y z
H1 1.264 -1.839 -1.841
C2 2.152 0.457 1.393
O3 -1.437 0.037 -2.082
H4 -1.610 2.698 1.577
O5 0.310 2.390 0.413
H6 -3.621 -1.847 -0.545
C7 -1.400 -1.880 -0.939
C8 0.044 1.847 1.457
H9 2.633 1.331 0.957
H10 0.978 -0.426 -2.867
H11 0.334 0.023 2.499
H12 2.856 -0.045 2.053
C13 -0.650 -0.981 -1.625
O14 -1.108 2.069 2.110
C15 1.759 -0.546 0.328
H16 1.232 1.388 3.121
H17 1.302 0.973 -0.920
C18 -2.746 -1.393 -0.975
C19 0.930 0.885 2.200
N20 1.475 -0.021 -0.894
H21 -3.458 0.473 -1.975
C22 -2.708 -0.235 -1.677
O23 1.684 -1.740 0.571
C24 0.809 -0.854 -1.882
H25 -1.024 -2.765 -0.456

SMILES: O=C(O)CCC(=O)NCc1ccco1

atom x y z
H1 -1.102 1.123 -3.041
C2 -0.706 0.655 -1.007
C3 1.995 -0.178 1.150
O4 0.119 1.516 -0.851
C5 0.690 -0.806 1.329
Cl6 -0.745 -1.201 -2.955
H7 2.035 0.878 0.923
H8 2.831 -0.781 0.821
H9 -1.309 -0.360 1.955
O10 1.504 -0.502 2.458
H11 -2.435 0.254 -2.219
O12 -1.179 -0.144 -0.043
C13 -0.567 0.007 1.249
C14 -1.360 0.347 -2.331
H15 -0.351 1.055 1.445
H16 0.582 -1.864 1.117

SMILES: O=C(CCl)OC[C@H]1CO1

atom x y z
C1 2.707 -0.557 -0.136
H2 -0.224 -0.084 2.294
O3 2.513 -1.524 -0.854
S4 -4.289 0.098 -0.500
H5 -2.654 0.381 1.911
N6 1.688 0.122 0.452
C7 0.300 -0.223 0.211
C8 4.095 -0.039 0.152
C9 -0.188 0.294 -1.140
H10 1.898 0.944 0.989
H11 -2.003 0.312 -2.322
H12 -4.160 -1.234 -0.507
C13 -2.036 -0.036 1.117
H14 -0.459 1.405 1.382
C15 -1.651 -0.074 -1.367
H16 4.500 0.390 -0.763
H17 -0.071 1.383 -1.158
C18 -2.527 0.459 -0.239
H19 -2.492 1.553 -0.250
C20 -0.568 0.316 1.338
H21 4.725 -0.879 0.433
H22 0.440 -0.121 -1.927
H23 4.117 0.713 0.937
H24 -1.752 -1.162 -1.405
H25 -2.159 -1.123 1.156
H26 0.246 -1.313 0.199

SMILES: CC(=O)N[C@@H]1CC[C@@H](S)CC1

atom x y z
H1 1.862 -1.776 0.070
H2 -1.970 0.767 1.794
O3 -0.183 1.833 -1.590
C4 1.218 -0.111 -1.186
H5 -1.876 -0.099 -0.497
Br6 0.792 -1.329 -2.659
H7 1.748 -0.196 0.862
F8 -0.089 1.467 1.778
H9 -1.627 2.088 0.639
C10 1.282 -0.859 0.130
H11 -0.310 -1.231 1.583
C12 -0.191 -1.092 0.510
C13 -0.003 0.781 -1.036
H14 2.105 0.430 -1.490
C15 -1.254 1.164 1.077
H16 -0.563 -1.984 0.009
C17 -0.938 0.150 0.002

SMILES: O=C1[C@H](CF)CC[C@H]1Br

atom x y z
O1 -1.999 -1.507 -0.256
C2 -1.746 1.941 -3.251
H3 -0.900 2.148 -3.894
O4 -1.501 -1.370 2.168
C5 0.113 0.628 -0.625
H6 -0.674 -0.824 -2.002
H7 2.148 -0.254 3.248
H8 -2.525 0.832 -1.645
C9 0.614 0.515 1.824
H10 1.879 2.168 2.560
S11 -1.045 -1.395 0.809
C12 -0.435 0.236 -1.968
H13 0.694 1.545 -0.630
C14 1.972 -0.027 2.208
H15 0.327 0.448 -2.721
C16 0.097 -2.734 0.651
H17 -0.475 -3.641 0.832
H18 -0.070 0.650 2.649
C19 -0.032 0.045 0.572
H20 0.876 -2.620 1.400
H21 2.459 -0.683 1.501
H22 2.225 1.695 0.840
C23 1.816 1.409 1.796
H24 -2.656 2.493 -3.432
C25 -1.670 1.033 -2.280
H26 0.508 -2.732 -0.355

SMILES: C=CC/C=C(/C1CC1)S(C)(=O)=O

atom x y z
C1 -0.479 0.295 -0.002
C2 0.047 -1.880 -0.745
H3 1.059 2.744 1.682
C4 0.338 -0.976 0.200
H5 -0.325 2.399 -0.370
C6 -0.996 0.123 -1.442
H7 1.225 1.563 -0.324
C8 0.245 1.626 0.153
H9 -1.971 0.584 -1.592
O10 1.502 -0.443 2.265
O11 1.795 -2.431 1.353
H12 0.479 -2.869 -0.758
H13 -0.739 -1.626 -2.751
H14 -1.947 -1.848 -1.499
C15 1.272 -1.345 1.312
H16 -0.290 0.613 -2.117
H17 1.079 0.433 2.079
N18 0.447 1.947 1.570
H19 -1.322 0.291 0.701
C20 -0.980 -1.386 -1.717
H21 -0.435 2.185 2.006

SMILES: NC[C@H]1CCC=C1C(=O)O